Proton affinities (calculated, gas phase, 298.15 K, ±2 kJ/mol):

NC(=O)COC(=O)C(N)F

| ion formed | atom | proton affinity (kJ/mol) |
| --- | --- | --- |
| NC(=O)COC(=O)C([NH3+])F | N | 895 |
| NC(=[OH+])COC(=O)C(N)F | O | 868 |

CS(=O)(=O)C(CF)C(=O)NCCl

| ion formed | atom | proton affinity (kJ/mol) |
| --- | --- | --- |
| CS(=O)(=O)C(CF)C(=[OH+])NCCl | O | 842 |